## Calculated tautomers (gas phase, 298.15 K, machine-learned potential, ±0.3 kcal/mol)

| tautomer A | tautomer B | ΔH (A to B) (kcal/mol) | ΔG (A to B) (kcal/mol) |
| --- | --- | --- | --- |
| CSC(N)C(=O)O | CSC(N)=C(O)O | 20.1 | 19.9 |
| CSC(N)C(=O)O | CSC(=N)C(O)O | 17.3 | 17.2 |
| CSNC(O)C(=O)O | CSNC(=O)C(O)O | 0.5 | -0.1 |
| CSNC(O)C(=O)O | CSNC(O)=C(O)O | 25.3 | 24.3 |
| CSNC(O)C(=O)O | CSN=C(O)C(O)O | 9.4 | 9.0 |
| N#CC(N)C(=O)O | N#CC(N)=C(O)O | 11.6 | 12.1 |
| N#CC(N)C(=O)O | N#CC(=N)C(O)O | 19.9 | 19.9 |
| N#CNC(CN)C(=O)O | N#CNC(CN)=C(O)O | 22.7 | 21.8 |